Tautomeric equilibria (computed, isolated molecules, 298.15 K, machine-learned potential, ±2 kJ/mol)

tautomer A: tautomer B; ΔH (A to B) (kJ/mol); ΔG (A to B) (kJ/mol)
[N-]=[N+]=Nc1ccc(C(N)=O)cc1: [N-]=[N+]=Nc1ccc(C(=N)O)cc1; 47.6; 48.5
N=C(Cc1ccco1)OC[N+](=O)[O-]: N=C(Cc1ccco1)OC=[N+]([O-])O; 83.4; 81.8